Heats of reaction (computed, gas phase, 298.15 K, machine-learned potential, ±4 kJ/mol)

{"reaction": "N=C(COc1ccccc1)OCCF + O[N+](=O)[O-] → N=C(COc1ccc([N+](=O)[O-])cc1)OCCF + O", "type": "nitration of the aromatic ring with nitric acid", "reaction_enthalpy_kj_per_mol": -128.2, "delta_g_kj_per_mol": -123.2, "log10_k": 21.6}
{"reaction": "N=C(COc1ccccc1)OCCF + ClCl → N=C(COc1cccc(Cl)c1)OCCF + Cl", "type": "chlorination of the aromatic ring", "reaction_enthalpy_kj_per_mol": -121.0, "delta_g_kj_per_mol": -118.5, "log10_k": 20.8}
{"reaction": "N=C(COc1ccccc1)OCCF + [H][H] → NC(COc1ccccc1)OCCF", "type": "hydrogenation of the C=N bond", "reaction_enthalpy_kj_per_mol": -52.4, "delta_g_kj_per_mol": -17.3, "log10_k": 3.0}
{"reaction": "N=C(COc1ccccc1)OCCF + ClCl → N=C(COc1ccccc1Cl)OCCF + Cl", "type": "chlorination of the aromatic ring", "reaction_enthalpy_kj_per_mol": -115.4, "delta_g_kj_per_mol": -115.3, "log10_k": 20.2}